Bonds broken and formed, calculated (isolated molecules, 298.15 K, bond dissociation enthalpies in kJ/mol, ±2 kJ/mol)

C#CCC(CCN)=NC + [H][H] (hydrogen) → C#CC (propyne) + CN=CCCN; broken C-C in C#CCC(CCN)=NC 310.8, H-H in [H][H] (hydrogen) 435.4; formed C-H in C#CC (propyne) 382.9, C-H in CN=CCCN 405.7; ΔH 746.2 - 788.6 = -42.4 kJ/mol